Calculated positions (Å), relaxed positions (Å), forces (eV/Å, ±0.009) and work on the way back, half of force times distance (eV), distorted molecules. Atoms in the order of the SMILES, hydrogens last

Nc1ccc(C=C=C[SiH3])cc1

22
positions, relaxed positions, forces, work
N -4.242 -0.338 0.371 -4.216 -0.331 0.363 1.027 1.200 0.818 0.014
C -2.845 -0.435 0.118 -2.846 -0.454 0.123 -0.530 -0.658 0.047 0.007
C -1.921 0.307 0.896 -1.926 0.306 0.853 -0.319 -0.993 -1.659 0.037
C -0.569 0.139 0.656 -0.565 0.141 0.662 0.173 0.008 0.368 0.001
C -0.069 -0.789 -0.264 -0.073 -0.786 -0.261 -1.357 0.596 0.394 0.004
C 1.343 -0.934 -0.480 1.365 -0.979 -0.489 0.935 -1.234 -0.879 0.042
C 2.324 -0.325 0.128 2.322 -0.324 0.127 0.610 0.902 0.529 0.000
C 3.293 0.372 0.691 3.261 0.381 0.706 -0.836 -0.807 0.098 0.010
Si 3.867 1.951 -0.018 3.843 1.978 -0.045 -0.395 0.594 -1.729 0.036
C -1.016 -1.537 -0.967 -0.996 -1.541 -0.983 1.276 -1.181 -1.347 0.026
C -2.375 -1.399 -0.814 -2.363 -1.382 -0.798 0.840 1.995 1.920 0.037
H -4.830 -0.588 -0.391 -4.797 -0.605 -0.411 -0.218 -0.172 -0.544 0.003
H -4.492 0.594 0.723 -4.493 0.565 0.727 0.062 -0.794 -0.263 0.011
H -2.268 1.035 1.584 -2.286 1.024 1.578 -0.260 0.456 0.594 -0.002
H 0.135 0.716 1.234 0.130 0.739 1.237 0.097 0.136 0.049 0.001
H 1.666 -1.703 -1.198 1.651 -1.727 -1.221 -0.267 0.272 0.203 -0.004
H 3.655 0.021 1.647 3.689 0.017 1.637 0.229 -0.119 0.135 0.003
H 5.310 1.908 -0.377 5.288 1.914 -0.341 -0.169 0.025 0.143 0.005
H 3.047 2.189 -1.319 3.089 2.216 -1.287 0.675 -0.161 1.020 0.028
H 3.618 3.076 0.890 3.624 3.097 0.895 0.057 0.086 0.172 0.002
H -0.633 -2.280 -1.717 -0.641 -2.266 -1.704 -0.434 0.724 0.800 0.012
H -3.023 -2.008 -1.347 -3.059 -1.984 -1.367 -1.197 -0.878 -0.871 0.020

Sum of the work: 0.295 eV. Energy above the relaxed shape: 0.299 eV

C=C(S)/C=C/Br

11
positions, relaxed positions, forces, work
C 0.065 -1.914 -0.164 0.072 -1.955 -0.154 0.460 -3.030 0.427 0.066
C 0.007 -0.695 0.320 0.033 -0.687 0.283 0.270 2.215 -1.399 0.038
S 0.057 -0.387 2.009 0.028 -0.394 2.028 -0.445 -0.356 1.412 0.021
C -0.088 0.437 -0.631 -0.087 0.426 -0.654 -0.265 0.150 -0.770 0.008
C -0.281 1.725 -0.295 -0.295 1.695 -0.299 0.238 -1.558 -1.171 0.024
Br -0.429 3.091 -1.546 -0.427 3.073 -1.567 0.002 0.202 -0.182 0.000
H 0.234 -2.766 0.563 0.184 -2.781 0.532 -0.317 0.968 -1.148 0.018
H 0.011 -2.146 -1.237 -0.020 -2.172 -1.209 -0.090 0.236 0.650 0.007
H 0.926 0.613 2.033 0.927 0.598 2.023 0.251 0.271 -0.227 -0.001
H -0.035 0.163 -1.709 0.003 0.173 -1.703 0.053 0.215 0.922 0.005
H -0.415 2.001 0.698 -0.421 2.027 0.719 -0.157 0.687 1.485 0.025

Sum of the work: 0.212 eV. Energy above the relaxed shape: 0.213 eV